Enthalpies of homolysis, computed (gas phase, 298.15 K, ±0.5 kcal/mol)

NC(=O)c1ccc([N+](=O)[O-])cn1

| bond | radicals formed | enthalpy of homolysis (kcal/mol) |
| --- | --- | --- |
| C-N | NC(=O)c1cc[c]cn1 + O=[N+][O-] | 71.4 |
| C-C | N[C]=O + O=[N+]([O-])c1cc[c]nc1 | 100.1 |
| C-N | amino radical, [NH2] + O=[C]c1ccc([N+](=O)[O-])cn1 | 106.1 |
| C-H | NC(=O)c1ccc([N+](=O)[O-])[c]n1 + hydrogen atom, [H] | 110.3 |
| C-H | NC(=O)c1c[c]c([N+](=O)[O-])cn1 + hydrogen atom, [H] | 115.5 |
| C-H | NC(=O)c1[c]cc([N+](=O)[O-])cn1 + hydrogen atom, [H] | 116.4 |
| N-H | [NH]C(=O)c1ccc([N+](=O)[O-])cn1 + hydrogen atom, [H] | 117.3 |

CC(=O)NC=CCS(C)(=O)=O

| bond | radicals formed | enthalpy of homolysis (kcal/mol) |
| --- | --- | --- |
| C-S | [CH2]C=CNC(C)=O + C[S](=O)=O | 59.3 |
| C-S | CC(=O)NC=CC[S](=O)=O + methyl radical, [CH3] | 72.3 |
| C-N | acetyl radical, C[C]=O + CS(=O)(=O)CC=C[NH] | 83.8 |
| C-H | CC(=O)NC=C[CH]S(C)(=O)=O + hydrogen atom, [H] | 85.5 |
| C-C | methyl radical, [CH3] + CS(=O)(=O)CC=CN[C]=O | 90.6 |
| C-H | [CH2]C(=O)NC=CCS(C)(=O)=O + hydrogen atom, [H] | 97.8 |
| N-H | CC(=O)[N]C=CCS(C)(=O)=O + hydrogen atom, [H] | 98.4 |
| C-H | [CH2]S(=O)(=O)CC=CNC(C)=O + hydrogen atom, [H] | 105.1 |
| C-C | [CH]=CNC(C)=O + [CH2]S(C)(=O)=O | 109.3 |
| C-H | CC(=O)N[C]=CCS(C)(=O)=O + hydrogen atom, [H] | 111.3 |
| C-H | CC(=O)NC=[C]CS(C)(=O)=O + hydrogen atom, [H] | 111.8 |
| C-N | CC([NH])=O + [CH]=CCS(C)(=O)=O | 114.1 |

NCC1C=CC(c2ccc(C(F)(F)F)cc2)C=C1

| bond | radicals formed | enthalpy of homolysis (kcal/mol) |
| --- | --- | --- |
| C-C | [CH2]N + FC(F)(F)c1ccc(C2C=C[CH]C=C2)cc1 | 59.1 |
| C-H | NCC1C=C[C](c2ccc(C(F)(F)F)cc2)C=C1 + hydrogen atom, [H] | 71.6 |
| C-H | NC[C]1C=CC(c2ccc(C(F)(F)F)cc2)C=C1 + hydrogen atom, [H] | 76.2 |
| C-C | NCC1C=C[CH]C=C1 + FC(F)(F)c1cc[c]cc1 | 79.0 |
| C-N | amino radical, [NH2] + [CH2]C1C=CC(c2ccc(C(F)(F)F)cc2)C=C1 | 87.6 |
| C-H | N[CH]C1C=CC(c2ccc(C(F)(F)F)cc2)C=C1 + hydrogen atom, [H] | 93.2 |
| N-H | [NH]CC1C=CC(c2ccc(C(F)(F)F)cc2)C=C1 + hydrogen atom, [H] | 100.5 |
| C-H | NCC1[C]=CC(c2ccc(C(F)(F)F)cc2)C=C1 + hydrogen atom, [H] | 109.8 |
| C-H | NCC1C=[C]C(c2ccc(C(F)(F)F)cc2)C=C1 + hydrogen atom, [H] | 110.4 |
| C-C | NCC1C=CC(c2cc[c]cc2)C=C1 + F[C](F)F | 110.9 |
| C-H | NCC1C=CC(c2[c]cc(C(F)(F)F)cc2)C=C1 + hydrogen atom, [H] | 113.2 |
| C-H | NCC1C=CC(c2c[c]c(C(F)(F)F)cc2)C=C1 + hydrogen atom, [H] | 113.9 |
| C-F | NCC1C=CC(c2ccc([C](F)F)cc2)C=C1 + fluorine atom, [F] | 119.4 |

Clc1ccccc1C1CC1

| bond | radicals formed | enthalpy of homolysis (kcal/mol) |
| --- | --- | --- |
| C-Cl | chlorine atom, [Cl] + [c]1ccccc1C1CC1 | 96.0 |
| C-H | Clc1ccccc1[C]1CC1 + hydrogen atom, [H] | 97.3 |
| C-H | Clc1ccccc1C1[CH]C1 + hydrogen atom, [H] | 108.4 |
| C-H | Clc1ccc[c]c1C1CC1 + hydrogen atom, [H] | 112.0 |
| C-H | Clc1c[c]ccc1C1CC1 + hydrogen atom, [H] | 113.1 |
| C-H | Clc1cc[c]cc1C1CC1 + hydrogen atom, [H] | 113.1 |
| C-C | Clc1[c]cccc1 + [CH]1CC1 | 113.9 |
| C-H | Clc1[c]cccc1C1CC1 + hydrogen atom, [H] | 114.2 |

NC(=O)COC(=O)C(O)CO

| bond | radicals formed | enthalpy of homolysis (kcal/mol) |
| --- | --- | --- |
| C-C | NC(=O)COC(=O)[CH]O + [CH2]O | 77.7 |
| C-H | NC(=O)COC(=O)[C](O)CO + hydrogen atom, [H] | 87.5 |
| C-C | N[C]=O + [CH2]OC(=O)C(O)CO | 89.3 |
| C-O | [CH2]C(N)=O + [O]C(=O)C(O)CO | 91.1 |
| C-C | NC(=O)CO[C]=O + O[CH]CO | 93.6 |
| C-O | NC(=O)COC(=O)[CH]CO + hydroxyl radical, [OH] | 94.9 |
| C-H | NC(=O)[CH]OC(=O)C(O)CO + hydrogen atom, [H] | 97.2 |
| C-H | NC(=O)COC(=O)C(O)[CH]O + hydrogen atom, [H] | 99.5 |
| C-O | [CH2]C(O)C(=O)OCC(N)=O + hydroxyl radical, [OH] | 100.3 |
| C-O | NC(=O)C[O] + O=[C]C(O)CO | 103.1 |
| C-N | amino radical, [NH2] + O=[C]COC(=O)C(O)CO | 103.2 |
| O-H | NC(=O)COC(=O)C(O)C[O] + hydrogen atom, [H] | 109.6 |
| O-H | NC(=O)COC(=O)C([O])CO + hydrogen atom, [H] | 111.8 |
| N-H | [NH]C(=O)COC(=O)C(O)CO + hydrogen atom, [H] | 116.9 |

CC(N)(C#N)C(F)F

| bond | radicals formed | enthalpy of homolysis (kcal/mol) |
| --- | --- | --- |
| C-C | C[C](N)C#N + F[CH]F | 76.5 |
| C-C | methyl radical, [CH3] + N#C[C](N)C(F)F | 76.8 |
| C-N | C[C](C#N)C(F)F + amino radical, [NH2] | 79.4 |
| C-H | CC(N)(C#N)[C](F)F + hydrogen atom, [H] | 103.6 |
| C-H | [CH2]C(N)(C#N)C(F)F + hydrogen atom, [H] | 104.1 |
| N-H | CC([NH])(C#N)C(F)F + hydrogen atom, [H] | 104.9 |
| C-C | C[C](N)C(F)F + [C]#N | 108.1 |
| C-F | CC(N)(C#N)[CH]F + fluorine atom, [F] | 121.7 |

CC(C)(C)c1nc(Cl)co1

| bond | radicals formed | enthalpy of homolysis (kcal/mol) |
| --- | --- | --- |
| C-C | methyl radical, [CH3] + C[C](C)c1nc(Cl)co1 | 74.3 |
| C-Cl | CC(C)(C)c1n[c]co1 + chlorine atom, [Cl] | 100.3 |
| C-H | [CH2]C(C)(C)c1nc(Cl)co1 + hydrogen atom, [H] | 102.9 |
| C-C | tert-butyl radical, C[C](C)C + Clc1co[c]n1 | 111.2 |
| C-H | CC(C)(C)c1nc(Cl)[c]o1 + hydrogen atom, [H] | 122.7 |